Relaxed molecules: calculated positions (Å); atoms in the order of the SMILES, hydrogens last

{"atoms": ["C", "C", "C", "C", "C", "O", "C", "C", "N", "H", "H", "H", "H", "H", "H", "H", "H", "H", "H", "H"],
 "positions": [[-3.54, -2.8, -1.03], [-2.76, -2.1, -0.44], [-1.79, -1.25, 0.23], [-0.64, -0.85, -0.7], [0.35, 0.03, -0.01], [0.91, -0.58, 1.07], [0.65, 1.28, -0.39], [1.62, 2.17, 0.33], [2.74, 1.4, 0.88], [-4.24, -3.43, -1.54], [-2.29, -0.35, 0.6], [-1.38, -1.76, 1.1], [-0.14, -1.75, -1.05], [-1.04, -0.33, -1.57], [1.67, -0.02, 1.34], [0.14, 1.67, -1.26], [1.94, 2.97, -0.34], [1.12, 2.66, 1.18], [3.32, 1.99, 1.47], [3.32, 1.06, 0.13]]}

Bonds of each atom but hydrogen, with their lengths:
C1: C2 1.20, H10 1.07
C2: C1 1.20, C3 1.45
C3: C2 1.45, C4 1.53, H11 1.09, H12 1.09
C4: C3 1.53, C5 1.49, H13 1.09, H14 1.09
C5: C4 1.49, O6 1.36, C7 1.34
O6: C5 1.36, H15 0.98
C7: C5 1.34, C8 1.50, H16 1.08
C8: C7 1.50, N9 1.47, H17 1.09, H18 1.10
N9: C8 1.47, H19 1.02, H20 1.01

Double bond: C5=C7
Triple bond: C1#C2

SMILES: C#CCC/C(O)=C/CN


{"atoms": ["N", "C", "C", "C", "F", "F", "F", "O", "C", "C", "C", "C", "C", "O", "H", "H", "H", "H", "H", "H", "H", "H"],
 "positions": [[0.74, -0.37, 1.44], [-0.39, 0.11, 1.1], [-1.17, 1.19, 1.8], [-1.76, 0.72, 3.11], [-2.53, -0.35, 2.95], [-2.5, 1.68, 3.67], [-0.81, 0.4, 4.0], [-1.07, -0.33, 0.03], [-0.42, -1.35, -0.75], [0.56, -0.78, -1.71], [1.9, -0.58, -1.67], [2.25, 0.03, -2.91], [1.1, 0.15, -3.61], [0.05, -0.34, -2.9], [1.07, 0.08, 2.29], [-0.52, 2.04, 2.02], [-1.99, 1.53, 1.17], [-1.23, -1.84, -1.29], [0.08, -2.05, -0.08], [2.54, -0.82, -0.84], [3.23, 0.34, -3.24], [0.86, 0.54, -4.58]]}

Bonds of each atom but hydrogen, with their lengths:
N1: C2 1.27, H15 1.02
C2: N1 1.27, C3 1.50, O8 1.34
C3: C2 1.50, C4 1.51, H16 1.09, H17 1.09
C4: C3 1.51, F5 1.33, F6 1.34, F7 1.34
F5: C4 1.33
F6: C4 1.34
F7: C4 1.34
O8: C2 1.34, C9 1.44
C9: O8 1.44, C10 1.49, H18 1.09, H19 1.09
C10: C9 1.49, C11 1.36, O14 1.37
C11: C10 1.36, C12 1.43, H20 1.08
C12: C11 1.43, C13 1.35, H21 1.08
C13: C12 1.35, O14 1.36, H22 1.07
O14: C10 1.37, C13 1.36

Double bond: N1=C2
Aromatic bonds: C10:C11, C10:O14, C11:C12, C12:C13, C13:O14

SMILES: N=C(CC(F)(F)F)OCc1ccco1


{"atoms": ["C", "C", "C", "C", "C", "O", "C", "O", "C", "C", "C", "C", "H", "H", "H", "H", "H", "H", "H", "H", "H", "H", "H", "H"],
 "positions": [[1.71, 4.14, -0.47], [1.34, 3.01, -0.29], [0.88, 1.64, -0.1], [-0.31, 1.32, -1.0], [-1.54, 2.13, -0.68], [-0.68, -0.06, -0.79], [0.07, -0.98, -1.41], [0.97, -0.73, -2.16], [-0.39, -2.38, -1.06], [-0.21, -2.67, 0.36], [-0.05, -2.9, 1.53], [0.14, -3.19, 2.95], [2.04, 5.14, -0.62], [0.58, 1.48, 0.94], [1.69, 0.95, -0.33], [-0.02, 1.43, -2.05], [-1.83, 1.97, 0.36], [-2.37, 1.85, -1.33], [-1.32, 3.19, -0.82], [-1.44, -2.47, -1.33], [0.19, -3.07, -1.67], [-0.82, -3.23, 3.47], [0.64, -4.14, 3.09], [0.75, -2.41, 3.42]]}

Bonds of each atom but hydrogen, with their lengths:
C1: C2 1.20, H13 1.06
C2: C1 1.20, C3 1.46
C3: C2 1.46, C4 1.53, H14 1.09, H15 1.09
C4: C3 1.53, C5 1.51, O6 1.44, H16 1.09
C5: C4 1.51, H17 1.09, H18 1.09, H19 1.09
O6: C4 1.44, C7 1.34
C7: O6 1.34, O8 1.20, C9 1.51
O8: C7 1.20
C9: C7 1.51, C10 1.46, H20 1.09, H21 1.09
C10: C9 1.46, C11 1.20
C11: C10 1.20, C12 1.46
C12: C11 1.46, H22 1.09, H23 1.08, H24 1.10

Double bond: C7=O8
Triple bonds: C1#C2, C10#C11

SMILES: C#CC[C@H](C)OC(=O)CC#CC